**Computed reaction enthalpies from bond strengths (isolated molecules, 298.15 K, bond dissociation enthalpies in kcal/mol, ±0.6 kcal/mol)**

OCc1csc(Cc2ccccc2)n1 + ClCl (chlorine) → Cl (hydrogen chloride) + OCc1csc(C(Cl)c2ccccc2)n1
Broken: H-C in OCc1csc(Cc2ccccc2)n1 79.8, Cl-Cl in ClCl (chlorine) 57.8
Formed: H-Cl in Cl (hydrogen chloride) 103.0, C-Cl in OCc1csc(C(Cl)c2ccccc2)n1 61.1
ΔH = 137.6 - 164.1 = -26.5 kcal/mol